Conformers of C=C(C)CCC[Si](C)(C)C, calculated (isolated molecules, atoms numbered as in the SMILES, hydrogens last, ±0.1 kcal/mol)

conformer: shape | ΔE (kcal/mol)
1: C1-C2-C4-C5 120°; C2-C4-C5-C6 -59°; C4-C5-C6-Si7 179°; C5-C6-Si7-C8 179° | 0.00
2: C1-C2-C4-C5 0°; C2-C4-C5-C6 -180°; C4-C5-C6-Si7 180°; C5-C6-Si7-C8 180° | 0.29
3: C1-C2-C4-C5 112°; C2-C4-C5-C6 -179°; C4-C5-C6-Si7 179°; C5-C6-Si7-C8 -180° | 0.34
4: C1-C2-C4-C5 122°; C2-C4-C5-C6 -60°; C4-C5-C6-Si7 -72°; C5-C6-Si7-C8 77° | 0.84
5: C1-C2-C4-C5 12°; C2-C4-C5-C6 71°; C4-C5-C6-Si7 -177°; C5-C6-Si7-C8 61° | 0.89